Relaxed molecules, calculated positions (Å). Atoms in the order of the SMILES, hydrogens last

atom  x (Å)   y (Å)   z (Å)
C1    2.535   -1.955  -1.624
C2    1.683   -1.730  -0.614
C3    1.363   -2.787  0.399
C4    1.045   -0.421  -0.492
C5    0.192   -0.075  0.479
C6    -0.455  1.269   0.558
O7    -0.055  2.176   -0.409
S8    -2.290  1.032   0.288
C9    -2.794  2.606   0.987
O10   -2.386  1.193   -1.193
H11   3.025   -2.910  -1.746
H12   2.756   -1.182  -2.349
H13   1.634   -2.460  1.404
H14   0.295   -3.009  0.406
H15   1.903   -3.706  0.180
H16   1.300   0.317   -1.242
H17   -0.087  -0.778  1.255
H18   -0.336  1.712   1.548
H19   -0.631  2.002   -1.180
H20   -3.839  2.747   0.725
H21   -2.178  3.391   0.553
H22   -2.681  2.565   2.069

Bonds of each atom but hydrogen, with their lengths:
C1: C2 1.340, H11 1.080, H12 1.083
C2: C1 1.340, C3 1.499, C4 1.461
C3: C2 1.499, H13 1.091, H14 1.091, H15 1.088
C4: C2 1.461, C5 1.338, H16 1.083
C5: C4 1.338, C6 1.494, H17 1.084
C6: C5 1.494, O7 1.385, S8 1.870, H18 1.091
O7: C6 1.385, H19 0.978
S8: C6 1.870, C9 1.794, O10 1.493
C9: S8 1.794, H20 1.087, H21 1.088, H22 1.089
O10: S8 1.493

Double bonds: C1=C2, C4=C5, S8=O10

C6 [C@@H]: H18, O7, S8 clockwise seen from C5
C4=C5 E: C2 and C6 on opposite sides

SMILES: C=C(C)/C=C/[C@@H](O)[S@@](C)=O


atom  x (Å)   y (Å)   z (Å)
C1    4.046   0.164   1.878
C2    3.934   -0.503  0.725
C3    2.718   -0.644  -0.087
C4    2.821   -1.171  -1.374
C5    1.692   -1.302  -2.177
C6    0.448   -0.918  -1.705
C7    0.311   -0.400  -0.409
C8    -0.983  0.000   0.159
C9    -2.185  -0.185  -0.399
C10   -3.472  0.254   0.184
C11   -4.003  1.631   -0.140
C12   -3.545  1.302   1.252
C13   1.454   -0.268  0.377
H14   4.990   0.206   2.398
H15   3.213   0.686   2.326
H16   4.816   -0.987  0.319
H17   3.791   -1.469  -1.750
H18   1.787   -1.702  -3.177
H19   -0.417  -1.018  -2.345
H20   -0.931  0.475   1.133
H21   -2.259  -0.689  -1.357
H22   -4.228  -0.519  0.232
H23   -5.061  1.739   -0.322
H24   -3.363  2.269   -0.730
H25   -4.296  1.180   2.018
H26   -2.624  1.752   1.590
H27   1.346   0.121   1.382

Bonds of each atom but hydrogen, with their lengths:
C1: C2 1.337, H14 1.079, H15 1.080
C2: C1 1.337, C3 1.469, H16 1.085
C3: C2 1.469, C4 1.395, C13 1.398
C4: C3 1.395, C5 1.392, H17 1.082
C5: C4 1.392, C6 1.385, H18 1.081
C6: C5 1.385, C7 1.402, H19 1.081
C7: C6 1.402, C8 1.469, C13 1.393
C8: C7 1.469, C9 1.338, H20 1.085
C9: C8 1.338, C10 1.480, H21 1.085
C10: C9 1.480, C11 1.511, C12 1.498, H22 1.082
C11: C10 1.511, C12 1.502, H23 1.079, H24 1.079
C12: C10 1.498, C11 1.502, H25 1.080, H26 1.079
C13: C3 1.398, C7 1.393, H27 1.083

Double bonds: C1=C2, C8=C9
Aromatic bonds: C3:C4, C3:C13, C4:C5, C5:C6, C6:C7, C7:C13

C8=C9 E: C7 and C10 on opposite sides

SMILES: C=Cc1cccc(/C=C/C2CC2)c1


atom  x (Å)   y (Å)   z (Å)
C1    1.528   2.162   -0.794
C2    0.928   0.890   -0.404
C3    0.438   -0.160  -0.074
C4    -0.189  -1.418  0.321
C5    -1.666  -1.247  0.585
F6    -1.862  -0.475  1.682
F7    -2.214  -2.463  0.850
H8    1.439   2.318   -1.867
H9    2.584   2.184   -0.531
H10   1.034   2.988   -0.286
H11   -0.077  -2.164  -0.465
H12   0.265   -1.816  1.228
H13   -2.210  -0.800  -0.245

Bonds of each atom but hydrogen, with their lengths:
C1: C2 1.459, H8 1.088, H9 1.088, H10 1.088
C2: C1 1.459, C3 1.205
C3: C2 1.205, C4 1.460
C4: C3 1.460, C5 1.510, H11 1.089, H12 1.090
C5: C4 1.510, F6 1.356, F7 1.360, H13 1.088
F6: C5 1.356
F7: C5 1.360

Triple bond: C2#C3

SMILES: CC#CCC(F)F


atom  x (Å)   y (Å)   z (Å)
C1    -2.189  1.175   -3.185
C2    -0.947  0.673   -2.502
O3    -0.534  1.162   -1.471
C4    -0.239  -0.499  -3.148
C5    0.947   -0.956  -2.322
C6    0.490   -1.398  -0.958
O7    -0.574  -1.901  -0.721
O8    1.462   -1.214  -0.030
C9    1.151   -1.244  1.338
O10   1.949   -1.737  2.071
C11   -0.116  -0.540  1.744
C12   -0.046  -0.020  3.172
C13   0.933   1.122   3.323
O14   0.875   1.558   4.674
H15   -2.008  1.333   -4.248
H16   -2.524  2.096   -2.719
H17   -2.968  0.417   -3.097
H18   0.075   -0.204  -4.152
H19   -0.964  -1.305  -3.271
H20   1.683   -0.165  -2.207
H21   1.440   -1.806  -2.797
H22   -0.924  -1.263  1.637
H23   -0.324  0.257   1.028
H24   -1.035  0.329   3.469
H25   0.239   -0.824  3.850
H26   1.941   0.786   3.068
H27   0.660   1.936   2.643
H28   1.544   2.231   4.806

Bonds of each atom but hydrogen, with their lengths:
C1: C2 1.504, H15 1.090, H16 1.085, H17 1.090
C2: C1 1.504, O3 1.214, C4 1.514
O3: C2 1.214
C4: C2 1.514, C5 1.516, H18 1.093, H19 1.091
C5: C4 1.516, C6 1.505, H20 1.087, H21 1.091
C6: C5 1.505, O7 1.201, O8 1.356
O7: C6 1.201
O8: C6 1.356, C9 1.403
C9: O8 1.403, O10 1.190, C11 1.505
O10: C9 1.190
C11: C9 1.505, C12 1.521, H22 1.090, H23 1.091
C12: C11 1.521, C13 1.512, H24 1.090, H25 1.090
C13: C12 1.512, O14 1.421, H26 1.093, H27 1.095
O14: C13 1.421, H28 0.958

Double bonds: C2=O3, C6=O7, C9=O10

SMILES: CC(=O)CCC(=O)OC(=O)CCCO